Computed positions (Å) and forces (meV/Å, ±9), one bond to hydrogen stretched or pressed. Atoms in the order of the SMILES, hydrogens last

molecule                     bond    relaxed length (Å)  length (Å)  force on H, away from its neighbour (meV/Å)  energy above the relaxed shape (meV)
CC#C[C@H](O)[C@@H](O)CC#N    C8–H19  1.088               1.000       3783                                         152
O=[N+]([O-])[C@H](O)/C=C\F   C7–H12  1.078               1.401       -4871                                        1058
CC(C)[C@H](CC(=O)O)c1ccccc1  O8–H25  0.965               1.159       -5062                                        608
CCc1ccc([N+](=O)[O-])[nH]1   C4–H16  1.076               1.292       -4350                                        574

# CC#C[C@H](O)[C@@H](O)CC#N

atom  x (Å)   y (Å)   z (Å)   Fx (meV/Å)  Fy (meV/Å)  Fz (meV/Å)
C1    2.065   -1.053  2.917   27          5           23
C2    1.420   -0.427  1.767   -25         22          -37
C3    0.926   0.119   0.810   12          -12         30
C4    0.239   0.735   -0.334  5           -20         -37
O5    -0.349  1.976   -0.002  4           -5          -25
C6    -0.819  -0.247  -0.854  69          -79         0
O7    -1.790  -0.482  0.148   -12         6           -8
C8    -1.585  0.316   -2.043  1433        -3137       -887
C9    -0.706  0.502   -3.195  82          -37         -84
N10   0.022   0.634   -4.083  -37         -5          38
H11   1.472   -1.884  3.292   -6          -9          4
H12   3.047   -1.432  2.642   -7          4           0
H13   2.191   -0.331  3.721   -1          -7          -9
H14   0.957   0.942   -1.129  -9          -1          14
H15   -1.020  1.796   0.663   -19         5           17
H16   -0.320  -1.177  -1.143  0           5           15
H17   -1.338  -0.883  0.897   1           -1          1
H18   -2.384  -0.373  -2.309  24          -53         -14
H19   -1.991  1.195   -1.792  -1544       3318        958

# O=[N+]([O-])[C@H](O)/C=C\F

atom  x (Å)   y (Å)   z (Å)   Fx (meV/Å)  Fy (meV/Å)  Fz (meV/Å)
O1    -0.709  1.468   -1.693  24          -2          34
N2    0.121   1.419   -0.808  -18         -7          -46
O3    1.213   1.969   -0.807  -4          -2          8
C4    -0.187  0.533   0.401   -51         19          33
O5    0.414   1.078   1.515   -16         -26         -27
C6    0.293   -0.838  0.054   186         -232        -53
C7    -0.517  -1.876  -0.100  946         -4117       -887
F8    -1.841  -1.764  0.025   358         -198        -69
H9    -1.264  0.573   0.518   -4          5           -1
H10   1.318   1.312   1.272   12          7           -1
H11   1.357   -0.993  -0.054  -23         2           -1
H12   -0.107  -3.184  -0.391  -1411       4551        1010

# CC(C)[C@H](CC(=O)O)c1ccccc1

atom  x (Å)   y (Å)   z (Å)   Fx (meV/Å)  Fy (meV/Å)  Fz (meV/Å)
C1    -1.245  1.548   1.668   -13         8           7
C2    -0.083  1.720   0.695   -13         -17         -4
C3    0.923   2.711   1.271   22          1           23
C4    0.562   0.356   0.389   -11         -2          5
C5    1.752   0.475   -0.567  -15         54          -92
C6    2.463   -0.842  -0.718  275         -416        -125
O7    2.686   -1.614  0.179   -40         19          106
O8    2.864   -1.070  -1.985  2225        -4075       -76
C9    -0.438  -0.637  -0.163  17          -12         36
C10   -0.666  -1.847  0.489   -28         -20         -19
C11   -1.580  -2.768  -0.016  11          28          9
C12   -2.277  -2.489  -1.186  -26         -28         -20
C13   -2.051  -1.287  -1.849  -11         17          -24
C14   -1.138  -0.371  -1.341  0           3           -26
H15   -0.885  1.142   2.616   -6          2           -11
H16   -1.718  2.508   1.874   12          -18         -2
H17   -2.004  0.870   1.279   15          9           3
H18   -0.476  2.131   -0.241  3           -1          -6
H19   0.417   3.624   1.581   -5          3           -1
H20   1.693   2.993   0.555   3           0           -1
H21   1.414   2.288   2.150   -9          8           -19
H22   0.944   -0.047  1.331   1           -3          6
H23   1.440   0.834   -1.547  -5          15          12
H24   2.491   1.177   -0.177  7           -14         0
H25   3.414   -2.090  -1.968  -2446       4436        171
H26   -0.116  -2.073  1.392   11          4           6
H27   -1.744  -3.702  0.503   2           -7          4
H28   -2.987  -3.203  -1.580  17          19          11
H29   -2.586  -1.063  -2.762  15          -7          26
H30   -0.972  0.559   -1.869  -6          -3          2

# CCc1ccc([N+](=O)[O-])[nH]1

atom  x (Å)   y (Å)   z (Å)   Fx (meV/Å)  Fy (meV/Å)  Fz (meV/Å)
C1    -2.473  0.810   -0.118  1           -2          12
C2    -1.122  1.523   -0.137  -12         10          4
C3    0.018   0.614   0.172   -72         177         83
C4    0.889   0.590   1.248   -20         2557        3026
C5    1.780   -0.493  1.074   71          79          176
C6    1.413   -1.087  -0.107  -21         2           -23
N7    1.953   -2.212  -0.782  -14         11          -12
O8    1.422   -2.529  -1.848  7           4           21
O9    2.901   -2.787  -0.268  7           -6          2
N10   0.354   -0.422  -0.648  20          9           49
H11   -3.280  1.507   -0.333  3           6           0
H12   -2.512  0.015   -0.862  -1          -9          -7
H13   -2.656  0.361   0.858   0           3           -10
H14   -1.114  2.324   0.601   9           -7          1
H15   -0.964  1.992   -1.110  -3          -9          1
H16   0.877   1.428   2.231   22          -2815       -3317
H17   2.586   -0.808  1.711   3           -10         -4
H18   -0.076  -0.689  -1.517  -2          1           -2